Calculated proton affinities (isolated molecules, 298.15 K, from a machine-learned potential, ±0.02 eV)

**CCCOC(=O)NCS(C)(=O)=O**

{"ion_formed": "CCCOC(=[OH+])NCS(C)(=O)=O", "atom": "O", "proton_affinity_ev": 9.082}

**O=C(O)CCCC1CC1**

{"ion_formed": "OC(=[OH+])CCCC1CC1", "atom": "O", "proton_affinity_ev": 8.690}

**FC(F)(F)c1ccc(CO[SiH3])cc1**

{"ion_formed": "FC(F)(F)c1ccc(C[OH+][SiH3])cc1", "atom": "O", "proton_affinity_ev": 8.221}

**CCC(F)C1CO1**

{"ion_formed": "CCC(F)C1C[OH+]1", "atom": "O", "proton_affinity_ev": 8.293}